Conformers of C1CO[C@@H]2C[C@@H]2C1, computed (isolated molecules, atoms numbered as in the SMILES, hydrogens last, ±0.4 kJ/mol):

| conformer | shape | relative energy (kJ/mol) |
| --- | --- | --- |
| 1 | differs in other angles | 0.0 |
| 2 | differs in other angles | 8.9 |